Calculated bonds broken and formed (gas phase, 298.15 K, bond dissociation enthalpies in kcal/mol, ±0.6 kcal/mol)

NC(=O)N1CCN(C2CC2)CC1 + hydrogen, [H][H] -> formamide, NC=O + C1CN(C2CC2)CCN1
Broken: C-N in NC(=O)N1CCN(C2CC2)CC1 89.5, H-H in hydrogen, [H][H] 104.1
Formed: C-H in formamide, NC=O 93.8, N-H in C1CN(C2CC2)CCN1 95.3
ΔH = 193.6 - 189.1 = 4.5 kcal/mol

NC(=O)N1CCN(Cc2ccccc2)CC1 + hydrogen, [H][H] -> formamide, NC=O + c1ccc(CN2CCNCC2)cc1
Broken: C-N in NC(=O)N1CCN(Cc2ccccc2)CC1 89.6, H-H in hydrogen, [H][H] 104.1
Formed: C-H in formamide, NC=O 93.8, N-H in c1ccc(CN2CCNCC2)cc1 95.3
ΔH = 193.7 - 189.1 = 4.6 kcal/mol